**Computed interaction energies (isolated molecules, molecules kept rigid in the shapes that they have in contact, zero with the same shapes far apart, machine-learned potential, ±0.4 kJ/mol)**

CN(C)CP and pyridine, c1ccncc1, P···C:

| distance (Å) | energy (kJ/mol) |
| --- | --- |
| 3.63 | -9 |
| 3.83 | -15 |
| 4.03 | -17 |
| 4.23 | -16 |
| 4.43 | -14 |
| 4.73 | -11 |
| 5.03 | -8 |
| 5.53 | -5 |
| 6.03 | -3 |
| 7.03 | -1 |
| 8.03 | -1 |
| 10.03 | 0 |

c1cnc[nH]1 and neopentane, CC(C)(C)C, C···C:

| distance (Å) | energy (kJ/mol) |
| --- | --- |
| 3.39 | -7 |
| 3.59 | -12 |
| 3.79 | -13 |
| 3.99 | -12 |
| 4.19 | -11 |
| 4.49 | -8 |
| 4.79 | -6 |
| 5.29 | -4 |
| 5.79 | -2 |
| 6.79 | -1 |
| 7.79 | 0 |
| 9.79 | 0 |

COC(=N)CN and acetylene, C#C, N···H:

| distance (Å) | energy (kJ/mol) |
| --- | --- |
| 1.82 | -9 |
| 2.02 | -18 |
| 2.22 | -20 |
| 2.42 | -19 |
| 2.62 | -17 |
| 2.92 | -13 |
| 3.22 | -10 |
| 3.72 | -6 |
| 4.22 | -4 |
| 5.22 | -2 |
| 6.22 | -1 |
| 8.22 | 0 |

hydrogen sulfide, S and fluoroform, FC(F)F, S···C:

| distance (Å) | energy (kJ/mol) |
| --- | --- |
| 3.24 | -4 |
| 3.44 | -8 |
| 3.64 | -9 |
| 3.84 | -9 |
| 4.04 | -8 |
| 4.34 | -6 |
| 4.64 | -4 |
| 5.14 | -3 |
| 5.64 | -2 |
| 6.64 | -1 |
| 7.64 | 0 |
| 9.64 | 0 |

C/C=C/O and hydrogen chloride, Cl, O···Cl:

| distance (Å) | energy (kJ/mol) |
| --- | --- |
| 2.79 | -8 |
| 2.99 | -21 |
| 3.19 | -23 |
| 3.39 | -22 |
| 3.59 | -19 |
| 3.89 | -14 |
| 4.19 | -11 |
| 4.69 | -6 |
| 5.19 | -4 |
| 6.19 | -2 |
| 7.19 | -1 |
| 9.19 | 0 |

O=CCCO and acetamide, CC(N)=O, O···H:

| distance (Å) | energy (kJ/mol) |
| --- | --- |
| 1.52 | -16 |
| 1.72 | -37 |
| 1.92 | -42 |
| 2.12 | -39 |
| 2.32 | -34 |
| 2.62 | -27 |
| 2.92 | -20 |
| 3.42 | -13 |
| 3.92 | -8 |
| 4.92 | -4 |
| 5.92 | -2 |
| 7.92 | -1 |